Calculated conformers (isolated molecules, atoms numbered as in the SMILES, hydrogens last, ±0.4 kJ/mol)

**COC(O)(CCF)OC**

conformer	shape	energy above the lowest (kJ/mol)
1	C1-O2-C3-O4 -55°; O2-C3-O4-H13 107°; O2-C3-C5-C6 -176°; C3-C5-C6-F7 80°; O2-C3-O8-C9 56°	0.0
2	C1-O2-C3-O4 52°; O2-C3-O4-H13 168°; O2-C3-C5-C6 171°; C3-C5-C6-F7 61°; O2-C3-O8-C9 -55°	1.4
3	C1-O2-C3-O4 -176°; O2-C3-O4-H13 47°; O2-C3-C5-C6 49°; C3-C5-C6-F7 179°; O2-C3-O8-C9 -180°	5.9
4	C1-O2-C3-O4 66°; O2-C3-O4-H13 -74°; O2-C3-C5-C6 62°; C3-C5-C6-F7 82°; O2-C3-O8-C9 -176°	8.9
5	C1-O2-C3-O4 -65°; O2-C3-O4-H13 -46°; O2-C3-C5-C6 174°; C3-C5-C6-F7 177°; O2-C3-O8-C9 57°	9.2

**C1CC[C@H]2N[C@H]3CSC[C@H]3[C@H]2C1**

conformer	shape	energy above the lowest (kJ/mol)
1	N5 on C4 axial; C10 on C11 equatorial	0.0
2	differs in other angles	8.3
3	differs in other angles	9.6
4	differs in other angles	20.1

**C1CC[C@H]2N[C@H]3CSC[C@H]3[C@@H]2C1**

conformer	shape	energy above the lowest (kJ/mol)
1	N5 on C4 equatorial; C10 on C11 equatorial	0.0
2	N5 on C4 equatorial; C10 on C11 equatorial	11.8
3	differs in other angles	31.6

**C1CC[C@H]2N[C@H]3CSC[C@@H]3[C@@H]2C1**

conformer	shape	energy above the lowest (kJ/mol)
1	N5 on C4 equatorial; C10 on C11 equatorial	0.0
2	N5 on C4 equatorial; C10 on C11 equatorial	5.8
3	differs in other angles	17.0
4	differs in other angles	21.8